Calculated interaction energies of CCCN=C=O and toluene (Cc1ccccc1), C···C (gas phase, molecules kept rigid in the shapes that they have in contact, zero with the same shapes far apart, ±0.4 kJ/mol):

| distance (Å) | energy (kJ/mol) |
| --- | --- |
| 2.85 | -13 |
| 3.05 | -23 |
| 3.25 | -26 |
| 3.45 | -24 |
| 3.65 | -22 |
| 3.95 | -17 |
| 4.25 | -13 |
| 4.75 | -8 |
| 5.25 | -5 |
| 6.25 | -2 |
| 7.25 | -1 |
| 9.25 | 0 |